## Enthalpies of isomers, computed (gas phase, 298.15 K, ±0.2 kcal/mol)

### C6H12O2

| isomer | relative enthalpy (kcal/mol) |
| --- | --- |
| C[C@@H]1CO[C@H](CO)C1 | 0.0 |
| C[C@@H]1CO[C@@H](CO)C1 | 0.4 |

### C5H4F4O2

| isomer | relative enthalpy (kcal/mol) |
| --- | --- |
| O=C(/C=C/OC(F)(F)F)CF | 0.0 |
| O=C(/C=C\OC(F)(F)F)CF | 3.1 |

### C13H12N2OS

| isomer | relative enthalpy (kcal/mol) |
| --- | --- |
| Nc1ccc([C@@H]2NC(=O)[C@@H]2c2cccs2)cc1 | 0.0 |
| Nc1ccc([C@@H]2NC(=O)[C@H]2c2cccs2)cc1 | 0.1 |